# Chain link cut from silicon carbide, C30H102Si28, heated, 1.5 ps at each temperature, computed

| temperature (K) | bonds left from before heating | pieces | outcome |
| --- | --- | --- | --- |
| 300 | 100% | 1 | holds its shape |
| 700 | 100% | 1 | holds its shape |
| 1100 | 100% | 1 | holds its shape |
| 1600 | 100% | 1 | holds its shape |
| 2200 | 100% | 1 | holds its shape |